## Calculated electron affinities of radicals (isolated molecules, 298.15 K, from a machine-learned potential, ±0.5 kcal/mol)

radical	anion	electron affinity (kcal/mol)
CC(C)(CC[NH])C1CC1	CC(C)(CC[NH-])C1CC1	19.1
C=C[C](N)C(=O)OCCC	C=C[C-](N)C(=O)OCCC	27.8
C=CC([NH])C(=O)OCCC	C=CC([NH-])C(=O)OCCC	31.2
CC(C)COC(=O)[C](O)Cc1ccccc1	CC(C)COC(=O)[C-](O)Cc1ccccc1	32.5
CS(=O)(=O)C1CCCCC1C[NH]	CS(=O)(=O)C1CCCCC1C[NH-]	36.4
CS(=O)(=O)[C]1CCCCC1CN	CS(=O)(=O)[C-]1CCCCC1CN	43.4
N#C[CH]CO[SiH3]	N#C[CH-]CO[SiH3]	45.9
[O]CC1CCC(F)CC1	[O-]CC1CCC(F)CC1	48.1
CCNS(=O)(=O)[CH]S	CCNS(=O)(=O)[CH-]S	50.0
CC(=CCN)C[O]	CC(=CCN)C[O-]	50.6
[CH2]S(=O)(=O)C1CCCCC1CN	[CH2-]S(=O)(=O)C1CCCCC1CN	54.3
CC(C)COC(=O)C([O])Cc1ccccc1	CC(C)COC(=O)C([O-])Cc1ccccc1	59.5
[CH2]S(=O)(=O)c1ccc2nc(C#N)[nH]c2c1	[CH2-]S(=O)(=O)c1ccc2nc(C#N)[nH]c2c1	63.1
CCNS(=O)(=O)C[S]	CCNS(=O)(=O)C[S-]	70.6
CC[N]S(=O)(=O)CS	CC[N-]S(=O)(=O)CS	73.5
O=C([N]CC(F)(F)F)OCC(F)(F)F	O=C([N-]CC(F)(F)F)OCC(F)(F)F	84.1
CS(=O)(=O)c1ccc2c(c1)[N]C(C#N)=N2	CS(=O)(=O)c1ccc2nc(C#N)[n-]c2c1	103.5